Calculated torsional energies (gas phase, the rest relaxed at each angle, atoms numbered as in the SMILES, hydrogens last, from a machine-learned potential, ±0.1 kcal/mol)

C[C@@H](C#N)CC=O

C2-C5-C6-O7 angle (degrees): torsional energy (kcal/mol)
- -150: 2.1
- -120: 1.9
- -90: 2.3
- -60: 3.1
- -30: 1.8
- 0: 0.0
- 30: 0.7
- 60: 2.2
- 90: 2.7
- 120: 3.1
- 150: 3.3
- 180: 2.9

c1ccc(OC2CC2)cc1

C4-O5-C6-C7 angle (degrees): torsional energy (kcal/mol)
- -150: 0.0
- -120: 1.7
- -90: 0.1
- -60: 0.9
- -30: 3.7
- 0: 5.4
- 30: 3.7
- 60: 0.9
- 90: 0.1
- 120: 1.7
- 150: 0.0
- 180: 1.3

CC(=O)/N=C/CCl

N4-C5-C6-Cl7 angle (degrees): torsional energy (kcal/mol)
- -150: 0.5
- -120: 0.0
- -90: 1.2
- -60: 3.1
- -30: 2.5
- 0: 1.6
- 30: 2.5
- 60: 3.1
- 90: 1.2
- 120: 0.0
- 150: 0.5
- 180: 1.3

C=Cc1ccnc(O)c1

C1-C2-C3-C4 angle (degrees): torsional energy (kcal/mol)
- -150: 0.5
- -120: 2.1
- -90: 3.6
- -60: 2.2
- -30: 0.4
- 0: 0.0
- 30: 0.4
- 60: 2.2
- 90: 3.6
- 120: 2.1
- 150: 0.5
- 180: 0.3